Computed geometry (isolated molecules, Å, at the energy minimum)

**C[C@@H]1CCCS[C@]1(C)OC(=O)c1cnc2cnccc2n1, C15H17N3O2S**

Rotational constants (GHz): 0.573, 0.162, 0.147

38
C[C@@H]1CCCS[C@]1(C)OC(=O)c1cnc2cnccc2n1 C15H17N3O2S
C 2.567 1.071 0.569
C -0.757 -0.178 -1.509
N -4.720 -1.486 3.305
C 2.522 2.554 0.229
H -5.951 -1.286 1.667
H 1.180 -0.285 -3.713
C -2.350 -1.195 2.951
C -3.894 -0.986 1.105
H 1.635 -1.613 -2.644
H -1.343 -1.178 3.341
H 3.653 0.478 -1.179
N -1.524 -0.684 0.746
C -3.182 -0.521 -0.990
C -3.433 -1.452 3.749
H 3.168 -1.950 -1.012
H -3.304 -1.645 4.805
H 3.725 -1.341 0.540
H 2.006 -1.643 0.284
H -3.370 -0.341 -2.039
C 1.613 0.308 -1.674
C -2.569 -0.950 1.579
C -1.841 -0.478 -0.508
C 2.918 -1.283 -0.190
H 2.427 3.138 1.147
N -4.200 -0.766 -0.203
C 1.832 -0.573 -2.895
C 2.750 0.164 -0.648
C -4.931 -1.261 2.031
C 1.360 2.883 -0.689
H 3.456 2.852 -0.254
H 3.395 0.881 1.254
O 0.430 -0.079 -0.921
H 2.871 -0.479 -3.209
H 1.342 3.939 -0.954
H 0.410 2.642 -0.211
S 1.457 2.013 -2.270
O -0.998 -0.053 -2.682
H 1.651 0.782 1.091

**C[C@@H]1CCCS[C@@]1(Cc1cccc(CCO)c1)B(O)O, C15H23BO3S**

Rotational constants (GHz): 0.565, 0.188, 0.167

43
C[C@@H]1CCCS[C@@]1(Cc1cccc(CCO)c1)B(O)O C15H23BO3S
C 2.314 -0.327 2.399
C 1.938 -0.936 1.045
H 0.906 1.728 1.075
C -1.328 0.138 -0.937
H -4.399 -0.549 0.305
H -1.047 1.308 2.220
O -4.835 0.950 -2.445
C -0.730 0.713 0.183
H -3.385 0.521 2.293
H 2.340 -1.136 3.133
C 3.680 1.563 1.436
H -4.089 -1.570 -1.879
H -2.531 -1.486 -2.703
C -2.643 -0.328 -0.909
H 0.800 1.937 -0.649
C 1.795 0.119 -0.081
H 1.862 1.160 -2.499
H 2.769 -1.574 0.731
H -0.087 -1.323 1.758
H 0.327 -2.207 0.288
H 4.450 -0.295 2.161
H 4.656 2.046 1.416
H 1.006 -2.699 1.837
C 0.716 -1.838 1.233
H 1.519 0.350 2.728
O 1.695 0.230 -2.670
C 3.650 0.403 2.416
H -4.261 -0.250 -3.948
H -2.990 0.840 -3.385
H 1.663 -2.128 -2.617
C -1.493 0.857 1.342
C -3.270 -0.904 -2.149
C -3.379 -0.189 0.268
S 3.404 1.008 -0.261
C -3.811 0.192 -3.062
O 1.644 -1.882 -1.689
H -0.767 0.046 -1.860
H -4.470 1.340 -1.646
B 1.696 -0.534 -1.535
H 2.941 2.321 1.702
C 0.700 1.194 0.146
C -2.807 0.410 1.386
H 3.852 0.781 3.421

**C[C@@H]1CCCc2cc(C(=O)O)ccc21, C12H14O2**

Rotational constants (GHz): 1.605, 0.401, 0.336

28
C[C@@H]1CCCc2cc(C(=O)O)ccc21 C12H14O2
C 2.275 1.320 -0.481
C -3.718 -0.213 -1.291
C 1.594 0.063 2.354
H 1.336 0.685 -2.301
H 1.385 1.129 2.266
C 1.591 -0.614 0.981
C 2.677 -0.042 0.071
H -1.568 1.093 -2.048
H -2.898 -1.825 0.770
H 0.644 2.149 -1.640
H 3.094 1.757 -1.052
H 2.060 2.006 0.341
C -0.044 0.351 -0.721
H -5.463 -0.841 -1.167
C -2.106 -1.218 0.361
O -4.634 -1.011 -0.703
H -0.612 -1.960 1.695
C 1.046 1.173 -1.365
H 2.564 -0.058 2.836
O -4.002 0.521 -2.205
C -1.341 0.425 -1.226
C -2.368 -0.347 -0.698
C 0.219 -0.513 0.349
H 3.614 0.024 0.625
H 2.846 -0.724 -0.767
C -0.822 -1.287 0.872
H 1.798 -1.676 1.140
H 0.833 -0.368 3.003

**C[C@@H]1CCCc2cc(CCCc3ccccc3)ncc21, C19H23N**

Rotational constants (GHz): 0.552, 0.294, 0.258

43
C[C@@H]1CCCc2cc(CCCc3ccccc3)ncc21 C19H23N
H -0.447 3.230 -0.757
H 0.039 1.199 -2.135
H -0.126 2.910 3.520
H -0.750 -2.289 -3.657
C -2.844 -0.498 -0.808
H 1.593 -2.976 -3.534
C 0.607 0.834 -1.288
H 2.652 -0.937 -3.047
H 1.943 2.117 2.612
H -1.210 -1.882 1.813
C 1.034 0.404 3.509
C -0.790 -2.279 -0.249
C 1.166 -2.438 -2.686
H -0.538 -3.735 -2.691
C -0.275 3.356 1.404
H -1.083 4.070 1.567
H 1.031 -0.448 -3.532
C -1.478 -1.663 0.788
C 1.063 1.488 2.435
C 1.600 -0.971 -2.760
H -3.041 -0.286 1.321
H 0.214 -0.291 3.322
H -1.064 1.750 2.589
H 0.881 0.856 4.490
H 2.654 -0.555 1.552
H 0.019 -2.962 -0.022
N 2.190 -0.726 -0.430
H -2.412 -0.898 -2.871
C 2.043 -0.142 0.758
H -1.528 2.170 0.125
C 1.179 0.920 1.033
H 1.601 -2.876 -1.786
C -2.507 -0.766 0.513
C -0.349 -2.658 -2.709
C -0.513 2.581 0.118
C -0.168 2.382 2.566
H 1.958 -0.169 3.550
H -3.646 0.191 -1.034
H 0.652 3.930 1.326
C 0.449 1.434 -0.043
C -1.111 -2.008 -1.581
C 1.458 -0.250 -1.446
C -2.149 -1.117 -1.843

**C[C@@H]1CCCc2cccc(OC(=O)[C@@H]3C[C@@H](C(F)F)CO3)c21, C17H20F2O3**

Rotational constants (GHz): 0.511, 0.172, 0.141

42
C[C@@H]1CCCc2cccc(OC(=O)[C@@H]3C[C@@H](C(F)F)CO3)c21 C17H20F2O3
H -3.645 -3.415 -1.201
C 1.670 -0.715 -0.752
C -1.348 -1.221 -0.010
H -2.366 1.882 1.079
H 3.482 1.273 1.343
H 1.730 1.030 1.236
H 4.516 2.091 -1.559
H -2.508 1.323 -0.582
C 2.954 -0.191 -0.132
C -2.596 -1.747 -0.366
H -0.367 0.651 0.149
C -0.224 -2.010 -0.262
H -4.667 -1.619 0.128
F 2.134 3.944 0.948
H -1.616 -4.762 -1.607
F 4.241 3.488 0.591
C -1.194 0.135 0.644
C -0.289 -3.266 -0.828
H -0.651 0.967 2.570
H -4.585 0.851 0.749
H 0.622 -3.822 -0.998
C -0.836 -0.013 2.127
H 3.411 -0.974 0.467
C -1.536 -3.779 -1.166
C -3.865 -0.949 -0.186
H 3.039 4.240 -0.795
H -1.647 -0.487 2.678
H 0.055 -0.625 2.257
C 3.572 1.551 -1.517
C -2.448 0.989 0.457
O 1.242 -0.404 -1.827
H 3.106 1.544 -2.500
O 1.039 -1.536 0.122
C 3.013 3.503 0.007
C 2.619 2.125 -0.453
O 3.868 0.210 -1.120
C -3.708 0.205 0.793
C -2.673 -3.020 -0.935
H 1.612 2.203 -0.864
H -4.159 -0.549 -1.161
C 2.654 1.079 0.664
H -3.649 -0.180 1.813

**C[C@@H]1CCCc2nncnc2[C@@H]1C(C)(C)C, C13H21N3**

Rotational constants (GHz): 0.717, 0.522, 0.388

37
C[C@@H]1CCCc2nncnc2[C@@H]1C(C)(C)C C13H21N3
H 2.602 0.376 1.676
H 0.630 3.280 -0.390
C 0.274 1.327 0.422
H 0.097 -2.958 0.546
N -1.700 -1.421 0.082
H -0.884 0.915 -3.617
C 0.426 -0.171 0.022
C 1.093 -2.530 0.610
H -3.539 -2.366 -0.026
H 1.152 -0.188 -0.800
H -1.891 1.604 0.297
C -0.299 2.184 -1.972
C -0.407 0.810 -2.644
H -1.066 2.710 1.387
C 2.518 -0.642 1.295
H 3.009 -1.300 2.012
H 0.862 -1.689 3.159
H 0.594 0.401 -2.810
H 0.398 -0.015 2.886
N -3.216 -1.337 -1.756
C 0.621 2.249 -0.754
N -2.389 -0.524 -2.425
H 1.564 -2.591 -0.374
C -1.084 1.681 1.026
C 1.061 -1.081 1.106
H -0.683 -1.326 2.381
C -2.842 -1.728 -0.551
H -1.303 2.525 -1.711
C 0.356 -1.019 2.461
H 1.681 -3.139 1.298
H -1.338 1.031 1.860
H 3.069 -0.700 0.354
H 0.079 2.890 -2.713
C -1.242 -0.163 -1.866
H 1.026 1.520 1.188
C -0.870 -0.637 -0.585
H 1.642 2.024 -1.075